# Conformers (computed, isolated molecules, atoms numbered as in the SMILES, hydrogens last, ±0.4 kJ/mol)

## O=[N+]([O-])/C=C\c1cccc(CCl)c1

conformer  shape                                                      ΔE (kJ/mol)
1          O1-N2-C4-C5 -27°; C4-C5-C6-C7 148°; C9-C10-C11-Cl12 84°    0.00
2          O1-N2-C4-C5 -28°; C4-C5-C6-C7 -35°; C9-C10-C11-Cl12 92°    1.80
3          O1-N2-C4-C5 -145°; C4-C5-C6-C7 -150°; C9-C10-C11-Cl12 77°  2.40

## O=[N+]([O-])/C=C/c1cccc(CF)c1

conformer  shape                                                    ΔE (kJ/mol)
1          O1-N2-C4-C5 0°; C4-C5-C6-C7 179°; C9-C10-C11-F12 -178°   0.00
2          O1-N2-C4-C5 1°; C4-C5-C6-C7 0°; C9-C10-C11-F12 13°       0.88
3          O1-N2-C4-C5 -180°; C4-C5-C6-C7 -2°; C9-C10-C11-F12 176°  0.96
4          O1-N2-C4-C5 1°; C4-C5-C6-C7 179°; C9-C10-C11-F12 -16°    1.33

## O=[N+]([O-])/C=C\c1cccc(CF)c1

conformer  shape                                                    ΔE (kJ/mol)
1          O1-N2-C4-C5 29°; C4-C5-C6-C7 -149°; C9-C10-C11-F12 -33°  0.00
2          O1-N2-C4-C5 -36°; C4-C5-C6-C7 149°; C9-C10-C11-F12 19°   0.03
3          O1-N2-C4-C5 29°; C4-C5-C6-C7 36°; C9-C10-C11-F12 163°    0.63
4          O1-N2-C4-C5 -33°; C4-C5-C6-C7 145°; C9-C10-C11-F12 138°  1.40

## O=[N+]([O-])/C=C/c1cccc([SiH3])c1

conformer  shape                                 ΔE (kJ/mol)
1          O1-N2-C4-C5 180°; C4-C5-C6-C7 3°      0.00
2          O1-N2-C4-C5 -180°; C4-C5-C6-C7 -180°  0.06